Isomers, calculated (isolated molecules, 298.15 K):

C5H11NOS (±0.008 eV)

isomer	relative enthalpy (eV)
CN(/C=C/S)CCO	0.000
CN(/C=C\S)CCO	0.059

C10H11NO3 (±0.03 eV)

isomer	relative enthalpy (eV)
Nc1ccc([C@H](O)/C=C/C(=O)O)cc1	0.000
CC(=O)CC(=O)[C@H](O)c1ccncc1	0.442
N#Cc1ccc([C@H](O)[C@@H](O)CO)cc1	0.490
O=CCC(=O)C[C@H](O)c1ccncc1	0.704
N#CCCC(=O)C[C@H](O)c1ccco1	1.083
O=C(/C=C/[C@H](O)c1ccncc1)CO	1.170
CO[C@H](O)/C=C/C(=O)c1ccncc1	1.381
COc1ccc(/C(C)=C/[N+](=O)[O-])cc1	3.635

C10H15F2NO2 (±0.011 eV)

isomer	relative enthalpy (eV)
O=C(NC(F)F)[C@H]1CO[C@@H]2CCCC[C@@H]21	0.000
O=C(NC(F)F)[C@H]1CO[C@H]2CCCC[C@H]21	0.020
O=C(NC(F)F)[C@H]1CO[C@H]2CCCC[C@@H]21	0.054
O=C(NC(F)F)[C@H]1CO[C@@H]2CCCC[C@H]21	0.061

C15H20N4O2S2 (±0.04 eV)

isomer	relative enthalpy (eV)
CC(C)(CC(N)=O)c1[nH]nnc1OC[C@H]1CCc2cscc2S1	0.000
CC(=O)Nc1ncsc1C[C@H]1CO[C@@H](N(CN)c2ccsc2)C1	0.027
Cc1cnncc1C#C[C@H]1C[C@@H]2CC[C@H](S(N)(=O)=O)N[C@H]2CS1	1.937